**Reaction enthalpies from bond strengths, calculated (gas phase, 298.15 K, bond dissociation enthalpies in kJ/mol, from a machine-learned potential, ±2 kJ/mol)**

NCC(=O)CC1CC1 + ClCl -> NCC(=O)CCl + ClC1CC1; broken C-C in NCC(=O)CC1CC1 386.5, Cl-Cl in ClCl 242.0; formed C-Cl in NCC(=O)CCl 315.3, C-Cl in ClC1CC1 383.8; ΔH 628.5 - 699.1 = -70.6 kJ/mol

NCC(=O)CF + Cl -> O=C(Cl)CF + CN; broken C-C in NCC(=O)CF 328.9, Cl-H in Cl 431.1; formed C-Cl in O=C(Cl)CF 349.8, C-H in CN 387.8; ΔH 760.0 - 737.6 = 22.4 kJ/mol